Computed reaction enthalpies from bond strengths (gas phase, 298.15 K, bond dissociation enthalpies in kJ/mol, machine-learned potential, ±2 kJ/mol):

C=Cc1ccc([N+](=O)[O-])nc1 + Br (hydrogen bromide) -> C=Cc1ccc(Br)nc1 + O=[NH+][O-]; broken C-N in C=Cc1ccc([N+](=O)[O-])nc1 279.4, Br-H in Br (hydrogen bromide) 364.7; formed C-Br in C=Cc1ccc(Br)nc1 325.9, N-H in O=[NH+][O-] 294.5; ΔH 644.1 - 620.4 = 23.7 kJ/mol